A distorted molecule: calculated positions (Å), relaxed positions (Å), forces (eV/Å, ±0.009) and work on the way back, half of force times distance (eV); atoms in the order of the SMILES, hydrogens last

CS(=O)(=O)/C=C(\O)CS

Positions:
C1 2.572 -0.313 0.131
S2 1.306 -0.155 1.265
O3 1.577 -0.890 2.439
O4 1.177 1.410 1.405
C5 -0.160 -0.614 0.503
C6 -1.026 0.281 0.028
O7 -1.005 1.531 0.059
C8 -2.227 -0.191 -0.820
S9 -2.191 0.080 -2.518
H10 3.544 -0.015 0.603
H11 2.601 -1.467 -0.050
H12 2.371 0.133 -0.761
H13 -0.269 -1.715 0.403
H14 -0.200 1.811 0.630
H15 -3.217 0.167 -0.219
H16 -2.329 -1.363 -0.669
H17 -2.238 1.413 -2.375

Relaxed positions:
C1 2.588 -0.389 0.142
S2 1.280 -0.070 1.282
O3 1.518 -0.865 2.447
O4 1.178 1.370 1.413
C5 -0.149 -0.613 0.478
C6 -1.084 0.227 -0.016
O7 -1.061 1.555 0.055
C8 -2.293 -0.281 -0.728
S9 -2.219 0.064 -2.509
H10 3.503 -0.060 0.631
H11 2.628 -1.457 -0.054
H12 2.409 0.174 -0.769
H13 -0.269 -1.682 0.400
H14 -0.262 1.819 0.556
H15 -3.186 0.173 -0.303
H16 -2.364 -1.360 -0.636
H17 -2.216 1.396 -2.390

Forces:
C1 2.198 -4.328 1.663
S2 -1.720 6.321 0.568
O3 0.389 -0.872 0.690
O4 0.136 -3.900 -0.274
C5 1.362 -2.091 0.535
C6 -2.078 -2.977 -2.423
O7 1.265 4.020 1.258
C8 -2.161 -3.011 4.652
S9 0.063 0.887 -1.125
H10 -1.048 -0.118 -0.406
H11 0.263 1.908 0.172
H12 -0.587 1.540 -2.239
H13 -0.198 1.083 -0.039
H14 -0.453 -0.288 -0.503
H15 2.153 -0.380 -1.709
H16 0.381 2.229 -0.439
H17 0.033 -0.021 -0.379

Work:
C1 0.191
S2 0.296
O3 -0.020
O4 0.077
C5 0.000
C6 0.194
O7 0.010
C8 0.421
S9 -0.013
H10 0.018
H11 0.013
H12 0.029
H13 0.018
H14 0.032
H15 0.104
H16 -0.011
H17 0.003

Sum of the work: 1.363 eV. Energy above the relaxed shape: 1.429 eV